**Tautomers, calculated (isolated molecules, 298.15 K, ±0.5 kcal/mol)**

tautomer A: tautomer B; ΔH (A to B) (kcal/mol); ΔG (A to B) (kcal/mol)
CCCCCCOC(C)=O: C=C(O)OCCCCCC; 26.7; 27.9
CN(C)CCCCC(=O)N=[N+]=[N-]: CN(C)CCCC=C(O)N=[N+]=[N-]; 12.8; 13.2
CN(C)CCCCC=O: CN(C)CCCC=CO; 2.4; 3.1
CN(C)CCCC[N+](=O)[O-]: CN(C)CCCC=[N+]([O-])O; 11.8; 11.7